# Bonds broken and formed, computed (gas phase, 298.15 K, bond dissociation enthalpies in kcal/mol, machine-learned potential, ±0.5 kcal/mol)

C#Cc1noc(C(=O)SC)n1 + ClCl -> Cl + C#Cc1noc(C(=O)SCCl)n1: ΔH -22.8 kcal/mol
  broken: H-C in C#Cc1noc(C(=O)SC)n1 95.6, Cl-Cl in ClCl 57.8
  formed: H-Cl in Cl 103.0, C-Cl in C#Cc1noc(C(=O)SCCl)n1 73.2

C#Cc1noc(Cl)n1 + [H][H] -> C#C + Clc1ncno1: ΔH -5.8 kcal/mol
  broken: C-C in C#Cc1noc(Cl)n1 142.4, H-H in [H][H] 104.1
  formed: C-H in C#C 133.2, C-H in Clc1ncno1 119.1